Computed bond strengths (gas phase, 298.15 K, machine-learned potential, ±0.6 kcal/mol)

C1CCC2SCOC2C1:

bond	radicals formed	bond dissociation enthalpy (kcal/mol)
C-H	[CH]1CCC2SCOC2C1 + hydrogen atom ([H])	99.7
C-H	[CH]1CCCC2SCOC12 + hydrogen atom ([H])	99.5
C-H	[CH]1CCC2OCSC2C1 + hydrogen atom ([H])	99.4
C-H	[CH]1CCCC2OCSC12 + hydrogen atom ([H])	99.4
C-H	C1CCC2SCO[C]2C1 + hydrogen atom ([H])	95.2
C-H	C1CCC2OCS[C]2C1 + hydrogen atom ([H])	91.7
C-H	[CH]1OC2CCCCC2S1 + hydrogen atom ([H])	90.5

C1CCCC(COC2CCNC2)CCC1:

bond	radicals formed	bond dissociation enthalpy (kcal/mol)
C-H	[CH]1CNCC1OCC1CCCCCCC1 + hydrogen atom ([H])	98.9
C-H	[CH]1CCCCC(COC2CCNC2)CC1 + hydrogen atom ([H])	95.9
C-H	[CH]1CCCCCCC1COC1CCNC1 + hydrogen atom ([H])	95.6
C-H	C1CCCC(CO[C]2CCNC2)CCC1 + hydrogen atom ([H])	95.6
C-H	[CH](OC1CCNC1)C1CCCCCCC1 + hydrogen atom ([H])	94.9
C-H	[CH]1CCCCCC(COC2CCNC2)C1 + hydrogen atom ([H])	93.9
C-H	[CH]1CCCC(COC2CCNC2)CCC1 + hydrogen atom ([H])	93.9
C-H	C1CCC[C](COC2CCNC2)CCC1 + hydrogen atom ([H])	93.0
C-H	[CH]1CC(OCC2CCCCCCC2)CN1 + hydrogen atom ([H])	92.1
N-H	C1CCCC(COC2CC[N]C2)CCC1 + hydrogen atom ([H])	91.9
C-H	[CH]1NCCC1OCC1CCCCCCC1 + hydrogen atom ([H])	91.0
C-O	[O]CC1CCCCCCC1 + [CH]1CCNC1	85.2
C-O	[CH2]C1CCCCCCC1 + [O]C1CCNC1	84.2
C-C	[CH]1CCCCCCC1 + [CH2]OC1CCNC1	82.3

C1CCCC(NCC2CSCCCN2)CC1:

bond	radicals formed	bond dissociation enthalpy (kcal/mol)
C-H	[CH]1CCCC(NCC2CSCCCN2)CC1 + hydrogen atom ([H])	98.2
C-H	[CH]1CCCCC(NCC2CSCCCN2)C1 + hydrogen atom ([H])	98.0
C-H	[CH]1CNC(CNC2CCCCCC2)CSC1 + hydrogen atom ([H])	96.8
C-H	[CH]1CCCCCC1NCC1CSCCCN1 + hydrogen atom ([H])	96.0
N-H	C1CCCC(NCC2CSCCC[N]2)CC1 + hydrogen atom ([H])	95.0
C-H	[CH]1SCCCNC1CNC1CCCCCC1 + hydrogen atom ([H])	94.2
C-H	[CH]1CCSCC(CNC2CCCCCC2)N1 + hydrogen atom ([H])	94.0
N-H	C1CCCC([N]CC2CSCCCN2)CC1 + hydrogen atom ([H])	93.7
C-H	[CH]1CCNC(CNC2CCCCCC2)CS1 + hydrogen atom ([H])	93.6
C-H	[CH](NC1CCCCCC1)C1CSCCCN1 + hydrogen atom ([H])	92.2
C-H	C1CCCC(NC[C]2CSCCCN2)CC1 + hydrogen atom ([H])	90.1
C-H	C1CCC[C](NCC2CSCCCN2)CC1 + hydrogen atom ([H])	89.2
C-N	[NH]C1CCCCCC1 + [CH2]C1CSCCCN1	83.9
C-N	[CH]1CCCCCC1 + [NH]CC1CSCCCN1	79.9
C-C	[CH2]NC1CCCCCC1 + [CH]1CSCCCN1	73.8

C1CCCC23CNC2CCCC3CC1:

bond	radicals formed	bond dissociation enthalpy (kcal/mol)
C-H	[CH]1CCC2CCCCCCC23CNC13 + hydrogen atom ([H])	96.9
C-H	[CH]1CC2CCCCCCC23CNC3C1 + hydrogen atom ([H])	96.6
C-H	[CH]1CCC2NCC23CCCCCCC13 + hydrogen atom ([H])	96.0
C-H	[CH]1CCCC23CNC2CCCC3CC1 + hydrogen atom ([H])	95.5
C-H	C1CCCC23CN[C]2CCCC3CC1 + hydrogen atom ([H])	94.2
C-H	[CH]1CCCCC23CNC2CCCC3C1 + hydrogen atom ([H])	94.0
C-H	[CH]1CCCC2CCCC3NCC23CC1 + hydrogen atom ([H])	93.5
C-H	[CH]1CCCCC2CCCC3NCC23C1 + hydrogen atom ([H])	93.5
C-H	[CH]1CCCCCC23CNC2CCCC13 + hydrogen atom ([H])	93.4
C-H	[CH]1CCCCCC2CCCC3NCC123 + hydrogen atom ([H])	93.3
C-H	[CH]1NC2CCCC3CCCCCCC132 + hydrogen atom ([H])	93.1
N-H	C1CCCC23C[N]C2CCCC3CC1 + hydrogen atom ([H])	93.1
C-H	C1CCCC23CNC2CCC[C]3CC1 + hydrogen atom ([H])	88.3